Tautomeric equilibria, computed (gas phase, 298.15 K, ±2 kJ/mol)

tautomer A	tautomer B	ΔH (A to B) (kJ/mol)	ΔG (A to B) (kJ/mol)
CC(C)(C)c1c[nH]c(C(=O)O)n1	CC(C)(C)C1=NC(=C(O)O)N=C1	95	95
CC(C)(C)c1c[nH]c(C(=O)O)n1	CC(C)(C)c1cnc(C(=O)O)[nH]1	3	2
CC(C)(C)c1c[nH]c(C(=O)O)n1	CC(C)(C)C1=NC(C(=O)O)N=C1	97	95
CC(C)(C)c1c[nH]c(C(C)(C)C)n1	CC(C)(C)c1cnc(C(C)(C)C)[nH]1	7	6
CC(C)(C)c1c[nH]c(C(N)=O)n1	CC(C)(C)c1cnc(C(=N)O)[nH]1	65	66
CC(C)(C)c1c[nH]c(C(N)=O)n1	CC(C)(C)c1c[nH]c(C(=N)O)n1	51	54
CC(C)(C)c1c[nH]c(C(N)=O)n1	CC(C)(C)C1=NC(=C(N)O)N=C1	84	85
CC(C)(C)c1c[nH]c(C(N)=O)n1	CC(C)(C)c1cnc(C(N)=O)[nH]1	3	3
CC(C)(C)c1c[nH]c(C2CC2)n1	CC(C)(C)c1cnc(C2CC2)[nH]1	7	7
CC(C)(C)c1c[nH]c(C=O)n1	CC(C)(C)C1=NC(C=O)N=C1	95	93
CC(C)(C)c1c[nH]c(C=O)n1	CC(C)(C)C1=NC(=CO)N=C1	64	65
CC(C)(C)c1c[nH]c(C=O)n1	CC(C)(C)c1cnc(C=O)[nH]1	3	3
CC(C)(C)c1c[nH]c(CN)n1	CC(C)(C)c1cnc(CN)[nH]1	5	5